A distorted molecule: calculated positions (pm), displacements from the relaxed shape (pm), forces (nN, ±0.014) and work on the way back, half of force times distance (zJ); atoms in the order of the SMILES, hydrogens last

O=C1N[C@H](c2ccncc2)[C@@H]1c1ccccc1:

O1: at (-179.0, -76.3, 330.7); moved by (2.9, -0.9, -1.3); force (1.075, -0.028, -0.800); work (-2)
C2: at (-79.5, -76.5, 261.0); moved by (4.0, -0.2, -2.1); force (-3.259, -0.223, 1.426); work (8)
N3: at (41.6, -20.9, 276.1); moved by (0.7, 0.5, -2.4); force (2.628, 1.957, 3.344); work (3)
C4: at (99.1, -79.1, 158.7); moved by (0.7, -1.6, 2.1); force (0.905, -1.289, -0.708); work (-1)
C5: at (154.3, 13.4, 62.3); moved by (0.4, -7.1, 4.3); force (1.245, 7.169, -4.065); work (34)
C6: at (258.6, -17.1, -29.9); moved by (4.0, 1.3, -0.2); force (-3.809, -0.205, 3.735); work (8)
C7: at (301.1, 70.9, -122.1); moved by (0.8, -1.3, 2.6); force (0.212, 3.591, -1.965); work (5)
N8: at (254.3, 197.3, -135.8); moved by (1.1, 0.9, 1.6); force (0.079, -0.941, 0.083); work (0)
C9: at (158.1, 233.9, -51.1); moved by (1.3, 1.1, 1.3); force (-0.032, -0.515, 0.151); work (0)
C10: at (105.4, 151.4, 47.5); moved by (0.9, 1.5, 1.5); force (-0.136, -3.331, 1.892); work (1)
C11: at (-41.2, -137.0, 126.6); moved by (3.9, 0.1, -0.4); force (-1.666, -1.041, -0.865); work (3)
C12: at (-115.9, -86.2, 3.8); moved by (1.4, 0.8, -1.9); force (-0.187, -0.020, 2.277); work (2)
C13: at (-221.1, 5.7, 21.2); moved by (-1.9, -1.9, 5.8); force (1.423, -1.221, -7.576); work (22)
C14: at (-282.4, 55.7, -98.8); moved by (-1.7, -0.9, 0.7); force (1.529, -0.327, 2.088); work (0)
C15: at (-238.2, 17.2, -224.4); moved by (2.8, 5.4, 0.4); force (-1.638, -0.748, -0.878); work (4)
C16: at (-143.4, -84.0, -234.6); moved by (-3.5, -0.7, 0.5); force (1.506, -0.251, -1.459); work (3)
C17: at (-79.2, -134.2, -121.6); moved by (-0.3, -1.7, -1.0); force (-1.263, 1.157, -0.489); work (1)
H18: at (89.7, 22.5, 358.7); moved by (5.4, 1.0, 0.1); force (-1.470, -1.085, -1.968); work (5)
H19: at (172.7, -156.4, 176.2); moved by (1.2, -0.2, 0.1); force (0.206, -0.626, 0.539); work (0)
H20: at (299.7, -111.8, -23.4); moved by (2.3, 5.8, 1.0); force (1.483, -2.885, -0.128); work (7)
H21: at (377.0, 45.9, -193.4); moved by (-1.8, 2.1, 0.3); force (0.542, -0.415, -0.205); work (1)
H22: at (118.3, 333.7, -63.5); moved by (-1.1, 0.0, 0.2); force (0.119, 0.120, 0.056); work (0)
H23: at (27.3, 190.1, 116.7); moved by (1.1, 4.5, 5.3); force (1.047, -0.622, -1.103); work (4)
H24: at (-47.6, -246.7, 131.7); moved by (-3.3, -0.7, 1.2); force (0.416, 0.489, -0.115); work (1)
H25: at (-251.2, 38.6, 112.5); moved by (0.3, -3.1, -0.3); force (-1.207, 1.185, 3.868); work (3)
H26: at (-357.9, 130.5, -90.3); moved by (1.8, 0.7, 0.3); force (-0.768, 0.474, 0.113); work (1)
H27: at (-290.9, 51.6, -316.4); moved by (-2.3, 1.3, -2.6); force (0.989, -0.141, 1.455); work (3)
H28: at (-111.0, -118.2, -334.9); moved by (-2.3, 0.7, -2.6); force (-0.496, 0.277, 1.233); work (1)
H29: at (-2.0, -207.3, -132.3); moved by (-1.9, -0.9, -3.2); force (0.524, -0.503, 0.065); work (0)

Sum of the work: 117 zJ. Energy above the relaxed shape: 116 zJ